**Proton affinities, computed (isolated molecules, 298.15 K, ±0.6 kcal/mol)**

**FC(F)(F)c1ccc2ccc(Br)cc2n1**

ion formed	atom	proton affinity (kcal/mol)
FC(F)(F)c1ccc2ccc(Br)cc2[nH+]1	N	215.7

**FC(F)(F)c1ccc2ccc(Br)nc2c1**

ion formed	atom	proton affinity (kcal/mol)
FC(F)(F)c1ccc2ccc(Br)[nH+]c2c1	N	215.6

**FC(F)(F)c1ccc2ccc(C(F)(F)F)nc2c1**

ion formed	atom	proton affinity (kcal/mol)
FC(F)(F)c1ccc2ccc(C(F)(F)F)[nH+]c2c1	N	212.0

**FC(F)(F)c1ccc2cccnc2c1**

ion formed	atom	proton affinity (kcal/mol)
FC(F)(F)c1ccc2ccc[nH+]c2c1	N	220.7

**Fc1ccc2ccc(-c3ccccc3)cc2n1**

ion formed	atom	proton affinity (kcal/mol)
Fc1ccc2ccc(-c3ccccc3)cc2[nH+]1	N	220.7

**Fc1ccc2ccc(-c3ccccc3)nc2c1**

ion formed	atom	proton affinity (kcal/mol)
Fc1ccc2ccc(-c3ccccc3)[nH+]c2c1	N	230.5

**Fc1ccc2ccc(Cc3ccccc3)nc2c1**

ion formed	atom	proton affinity (kcal/mol)
Fc1ccc2ccc(Cc3ccccc3)[nH+]c2c1	N	233.3

**Fc1ccc2ccc(Cl)cc2n1**

ion formed	atom	proton affinity (kcal/mol)
Fc1ccc2ccc(Cl)cc2[nH+]1	N	214.4